# Calculated effects of one substituent (gas phase, 298.15 K, machine-learned potential, ±2 kJ/mol)

## Bond dissociation enthalpy

substituent: molecule, product, bond dissociation enthalpy (kJ/mol)
nitro: N#CC(Br)C[N+](=O)[O-], N#C[CH]C[N+](=O)[O-] + [Br], 241.4
H: CC(Br)C#N, C[CH]C#N + [Br], 242.1
acetyl: CC(=O)CC(Br)C#N, CC(=O)C[CH]C#N + [Br], 242.4
fluoro: N#CC(Br)CF, N#C[CH]CF + [Br], 244.3
mercapto: N#CC(Br)CS, N#C[CH]CS + [Br], 244.5
cyclopropyl: N#CC(Br)CC1CC1, N#C[CH]CC1CC1 + [Br], 247.1
4-fluorophenyl: N#CC(Br)Cc1ccc(F)cc1, N#C[CH]Cc1ccc(F)cc1 + [Br], 247.7
4-methoxyphenyl: COc1ccc(CC(Br)C#N)cc1, COc1ccc(C[CH]C#N)cc1 + [Br], 248.9
hydroxy: N#CC(Br)CO, N#C[CH]CO + [Br], 251.6

substituent: molecule, product, bond dissociation enthalpy (kJ/mol)
cyano: N#Cc1cccc(C(=O)C[N+](=O)[O-])c1, N#Cc1cccc(C(=O)[CH][N+](=O)[O-])c1 + [H], 405.8
isopropyl: CC(C)c1cccc(C(=O)C[N+](=O)[O-])c1, CC(C)c1cccc(C(=O)[CH][N+](=O)[O-])c1 + [H], 406.4
bromo: O=C(C[N+](=O)[O-])c1cccc(Br)c1, O=C([CH][N+](=O)[O-])c1cccc(Br)c1 + [H], 406.5
cyclopropyl: O=C(C[N+](=O)[O-])c1cccc(C2CC2)c1, O=C([CH][N+](=O)[O-])c1cccc(C2CC2)c1 + [H], 406.7
vinyl: C=Cc1cccc(C(=O)C[N+](=O)[O-])c1, C=Cc1cccc(C(=O)[CH][N+](=O)[O-])c1 + [H], 406.9
methylsulfonyl: CS(=O)(=O)c1cccc(C(=O)C[N+](=O)[O-])c1, CS(=O)(=O)c1cccc(C(=O)[CH][N+](=O)[O-])c1 + [H], 406.9
chloro: O=C(C[N+](=O)[O-])c1cccc(Cl)c1, O=C([CH][N+](=O)[O-])c1cccc(Cl)c1 + [H], 407.1
nitro: O=C(C[N+](=O)[O-])c1cccc([N+](=O)[O-])c1, O=C([CH][N+](=O)[O-])c1cccc([N+](=O)[O-])c1 + [H], 407.3
methoxy: COc1cccc(C(=O)C[N+](=O)[O-])c1, COc1cccc(C(=O)[CH][N+](=O)[O-])c1 + [H], 408.5
fluoro: O=C(C[N+](=O)[O-])c1cccc(F)c1, O=C([CH][N+](=O)[O-])c1cccc(F)c1 + [H], 409.4
dimethylamino: CN(C)c1cccc(C(=O)C[N+](=O)[O-])c1, CN(C)c1cccc(C(=O)[CH][N+](=O)[O-])c1 + [H], 409.4
methyl: Cc1cccc(C(=O)C[N+](=O)[O-])c1, Cc1cccc(C(=O)[CH][N+](=O)[O-])c1 + [H], 409.7
hydroxy: O=C(C[N+](=O)[O-])c1cccc(O)c1, O=C([CH][N+](=O)[O-])c1cccc(O)c1 + [H], 409.7
H: O=C(C[N+](=O)[O-])c1ccccc1, O=C([CH][N+](=O)[O-])c1ccccc1 + [H], 409.8
acetyl: CC(=O)c1cccc(C(=O)C[N+](=O)[O-])c1, CC(=O)c1cccc(C(=O)[CH][N+](=O)[O-])c1 + [H], 409.8
carboxy: O=C(O)c1cccc(C(=O)C[N+](=O)[O-])c1, O=C(O)c1cccc(C(=O)[CH][N+](=O)[O-])c1 + [H], 409.8
aminomethyl: NCc1cccc(C(=O)C[N+](=O)[O-])c1, NCc1cccc(C(=O)[CH][N+](=O)[O-])c1 + [H], 409.9
acetamido: CC(=O)Nc1cccc(C(=O)C[N+](=O)[O-])c1, CC(=O)Nc1cccc(C(=O)[CH][N+](=O)[O-])c1 + [H], 410.0
phenyl: O=C(C[N+](=O)[O-])c1cccc(-c2ccccc2)c1, O=C([CH][N+](=O)[O-])c1cccc(-c2ccccc2)c1 + [H], 411.2
carbamoyl: NC(=O)c1cccc(C(=O)C[N+](=O)[O-])c1, NC(=O)c1cccc(C(=O)[CH][N+](=O)[O-])c1 + [H], 411.5

## Deprotonation enthalpy

substituent: molecule, product, deprotonation enthalpy (kJ/mol)
carboxy: O=C(O)c1cccc2cc(Br)[nH]c12, O=C(O)c1cccc2cc(Br)[n-]c12, 1363.0
cyano: N#Cc1cccc2cc(Br)[nH]c12, N#Cc1cccc2cc(Br)[n-]c12, 1378.2
methylsulfonyl: CS(=O)(=O)c1cccc2cc(Br)[nH]c12, CS(=O)(=O)c1cccc2cc(Br)[n-]c12, 1381.0
acetoxy: CC(=O)Oc1cccc2cc(Br)[nH]c12, CC(=O)Oc1cccc2cc(Br)[n-]c12, 1388.0
acetamido: CC(=O)Nc1cccc2cc(Br)[nH]c12, CC(=O)Nc1cccc2cc(Br)[n-]c12, 1389.8
hydroxy: Oc1cccc2cc(Br)[nH]c12, Oc1cccc2cc(Br)[n-]c12, 1392.5
hydroxymethyl: OCc1cccc2cc(Br)[nH]c12, OCc1cccc2cc(Br)[n-]c12, 1392.9
formyl: O=Cc1cccc2cc(Br)[nH]c12, O=Cc1cccc2cc(Br)[n-]c12, 1402.4
fluoro: Fc1cccc2cc(Br)[nH]c12, Fc1cccc2cc(Br)[n-]c12, 1404.3
tert-butyl: CC(C)(C)c1cccc2cc(Br)[nH]c12, CC(C)(C)c1cccc2cc(Br)[n-]c12, 1405.4
phenyl: Brc1cc2cccc(-c3ccccc3)c2[nH]1, Brc1cc2cccc(-c3ccccc3)c2[n-]1, 1406.8
amino: Nc1cccc2cc(Br)[nH]c12, Nc1cccc2cc(Br)[n-]c12, 1407.2
isopropyl: CC(C)c1cccc2cc(Br)[nH]c12, CC(C)c1cccc2cc(Br)[n-]c12, 1408.3
benzyl: Brc1cc2cccc(Cc3ccccc3)c2[nH]1, Brc1cc2cccc(Cc3ccccc3)c2[n-]1, 1408.7
ethynyl: C#Cc1cccc2cc(Br)[nH]c12, C#Cc1cccc2cc(Br)[n-]c12, 1410.6
aminomethyl: NCc1cccc2cc(Br)[nH]c12, NCc1cccc2cc(Br)[n-]c12, 1411.2
cyclopropyl: Brc1cc2cccc(C3CC3)c2[nH]1, Brc1cc2cccc(C3CC3)c2[n-]1, 1413.0
ethyl: CCc1cccc2cc(Br)[nH]c12, CCc1cccc2cc(Br)[n-]c12, 1413.3
H: Brc1cc2ccccc2[nH]1, Brc1cc2ccccc2[n-]1, 1417.4
methoxy: COc1cccc2cc(Br)[nH]c12, COc1cccc2cc(Br)[n-]c12, 1430.0